Conformers of OC[C@@H]1CCCC[C@H]1Br (calculated, gas phase, atoms numbered as in the SMILES, hydrogens last, ±0.1 kcal/mol)

{"conformer": "1", "shape": "H10-O1-C2-C3 88°; O1-C2-C3-C4 70°; C2 on C3 equatorial; Br9 on C8 equatorial", "relative_energy_kcal_per_mol": 0.00}
{"conformer": "2", "shape": "H10-O1-C2-C3 169°; O1-C2-C3-C4 64°; C2 on C3 equatorial; Br9 on C8 equatorial", "relative_energy_kcal_per_mol": 0.27}
{"conformer": "3", "shape": "H10-O1-C2-C3 -172°; O1-C2-C3-C4 -58°; C2 on C3 equatorial; Br9 on C8 equatorial", "relative_energy_kcal_per_mol": 0.98}
{"conformer": "4", "shape": "H10-O1-C2-C3 71°; O1-C2-C3-C4 -60°; C2 on C3 equatorial; Br9 on C8 equatorial", "relative_energy_kcal_per_mol": 1.55}
{"conformer": "5", "shape": "H10-O1-C2-C3 -163°; O1-C2-C3-C4 -139°; C2 on C3 equatorial; Br9 on C8 equatorial", "relative_energy_kcal_per_mol": 4.35}